**Proton affinities of C#CCCOC(C)=O (calculated, isolated molecules, 298.15 K, machine-learned potential, ±1.9 kJ/mol)**

| ion formed | atom | proton affinity (kJ/mol) |
| --- | --- | --- |
| C#CCCOC(C)=[OH+] | O | 839 |
| C#CCC[OH+]C(C)=O | O | 761 |